Conformers of C[C@H]1C[C@H]2S[C@@H](B(O)O)C[C@@H]12 (computed, isolated molecules, atoms numbered as in the SMILES, hydrogens last, machine-learned potential, ±0.4 kJ/mol)

| conformer | shape | energy above the lowest (kJ/mol) |
| --- | --- | --- |
| 1 | S5-C6-B7-O8 -156°; C6-B7-O8-H20 -177°; C6-B7-O9-H21 -6° | 0.00 |
| 2 | S5-C6-B7-O8 172°; C6-B7-O8-H20 -2°; C6-B7-O9-H21 4° | 11.24 |
| 3 | S5-C6-B7-O8 -151°; C6-B7-O8-H20 5°; C6-B7-O9-H21 -6° | 19.02 |
| 4 | S5-C6-B7-O8 -85°; C6-B7-O8-H20 177°; C6-B7-O9-H21 -177° | 30.32 |
| 5 | S5-C6-B7-O8 100°; C6-B7-O8-H20 -177°; C6-B7-O9-H21 178° | 30.95 |